**Computed electron affinities of radicals (isolated molecules, 298.15 K, machine-learned potential, ±0.5 kcal/mol)**

{"radical": "[NH]Cc1cccc(C(=O)OCF)c1", "anion": "[NH-]Cc1cccc(C(=O)OCF)c1", "electron_affinity_kcal_per_mol": 29.5}
{"radical": "[NH]CC1CSC2CCCC12[N+](=O)[O-]", "anion": "[NH-]CC1CSC2CCCC12[N+](=O)[O-]", "electron_affinity_kcal_per_mol": 32.7}
{"radical": "[CH2]C(=O)NCNc1cccc(C)c1", "anion": "[CH2-]C(=O)NCNc1cccc(C)c1", "electron_affinity_kcal_per_mol": 43.0}
{"radical": "[CH2]C(=O)NCOC(=O)CC(=O)O", "anion": "[CH2-]C(=O)NCOC(=O)CC(=O)O", "electron_affinity_kcal_per_mol": 44.7}
{"radical": "CC(=O)NC[N]c1cccc(C)c1", "anion": "CC(=O)NC[N-]c1cccc(C)c1", "electron_affinity_kcal_per_mol": 45.4}
{"radical": "CC(=O)S[CH]C=O", "anion": "CC(=O)S[CH-]C=O", "electron_affinity_kcal_per_mol": 51.5}
{"radical": "[CH2]S(=O)C#CCF", "anion": "[CH2-]S(=O)C#CCF", "electron_affinity_kcal_per_mol": 51.5}
{"radical": "C=CN([O])C(=O)O", "anion": "C=CN([O-])C(=O)O", "electron_affinity_kcal_per_mol": 54.5}
{"radical": "[CH2]S(=O)(=O)C(C)(C)CO", "anion": "[CH2-]S(=O)(=O)C(C)(C)CO", "electron_affinity_kcal_per_mol": 59.4}
{"radical": "[CH2]C(=O)SCC=O", "anion": "[CH2-]C(=O)SCC=O", "electron_affinity_kcal_per_mol": 59.5}
{"radical": "[CH2]S(=O)(=O)c1ccccc1C#N", "anion": "[CH2-]S(=O)(=O)c1ccccc1C#N", "electron_affinity_kcal_per_mol": 62.7}
{"radical": "CC(C)(C[O])S(C)(=O)=O", "anion": "CC(C)(C[O-])S(C)(=O)=O", "electron_affinity_kcal_per_mol": 62.8}
{"radical": "CC([O])C(O)CCl", "anion": "CC([O-])C(O)CCl", "electron_affinity_kcal_per_mol": 65.4}
{"radical": "CC(O)C([O])CCl", "anion": "CC(O)C([O-])CCl", "electron_affinity_kcal_per_mol": 67.6}
{"radical": "CC(=O)[N]CNc1cccc(C)c1", "anion": "CC(=O)[N-]CNc1cccc(C)c1", "electron_affinity_kcal_per_mol": 69.6}
{"radical": "CC(=O)NCOC(=O)[CH]C(=O)O", "anion": "CC(=O)NCOC(=O)[CH-]C(=O)O", "electron_affinity_kcal_per_mol": 81.0}
{"radical": "CC(=O)[N]COC(=O)CC(=O)O", "anion": "CC(=O)[N-]COC(=O)CC(=O)O", "electron_affinity_kcal_per_mol": 81.8}
{"radical": "CC(=O)NCOC(=O)CC([O])=O", "anion": "CC(=O)NCOC(=O)CC(=O)[O-]", "electron_affinity_kcal_per_mol": 99.0}